# Calculated conformers of CC(=O)N/C=C/C(=O)CC=O (isolated molecules, atoms numbered as in the SMILES, hydrogens last, from a machine-learned potential, ±0.4 kJ/mol)

conformer	shape	ΔE (kJ/mol)
1	C1-C2-N4-C5 2°; C2-N4-C5-C6 176°; C5-C6-C7-O8 174°; C6-C7-C9-C10 75°; C7-C9-C10-O11 -107°	0.0
2	C1-C2-N4-C5 -178°; C2-N4-C5-C6 -179°; C5-C6-C7-O8 -179°; C6-C7-C9-C10 -175°; C7-C9-C10-O11 -128°	2.5
3	C1-C2-N4-C5 0°; C2-N4-C5-C6 -179°; C5-C6-C7-O8 2°; C6-C7-C9-C10 -119°; C7-C9-C10-O11 135°	4.1
4	C1-C2-N4-C5 -180°; C2-N4-C5-C6 179°; C5-C6-C7-O8 180°; C6-C7-C9-C10 -78°; C7-C9-C10-O11 5°	4.8
5	C1-C2-N4-C5 0°; C2-N4-C5-C6 -180°; C5-C6-C7-O8 0°; C6-C7-C9-C10 163°; C7-C9-C10-O11 -135°	5.7